Interaction energies (calculated, isolated molecules, molecules kept rigid in the shapes that they have in contact, zero with the same shapes far apart, from a machine-learned potential, ±0.1 kcal/mol):

C#CCC[SiH2]N and CNC, H···N

| distance (Å) | interaction energy (kcal/mol) |
| --- | --- |
| 1.76 | -4.6 |
| 1.96 | -7.2 |
| 2.16 | -7.8 |
| 2.36 | -7.4 |
| 2.56 | -6.7 |
| 2.86 | -5.4 |
| 3.16 | -4.2 |
| 3.66 | -2.6 |
| 4.16 | -1.5 |
| 5.16 | -0.4 |
| 6.16 | -0.1 |
| 8.16 | 0.0 |

COC and ClCl, O···Cl

| distance (Å) | interaction energy (kcal/mol) |
| --- | --- |
| 2.22 | -1.0 |
| 2.42 | -3.9 |
| 2.62 | -4.6 |
| 2.82 | -4.2 |
| 3.02 | -3.6 |
| 3.32 | -2.6 |
| 3.62 | -1.8 |
| 4.12 | -1.0 |
| 4.62 | -0.6 |
| 5.62 | -0.2 |
| 6.62 | -0.1 |
| 8.62 | 0.0 |

Oc1ccc[nH]1 and CN, H···N

| distance (Å) | interaction energy (kcal/mol) |
| --- | --- |
| 1.38 | -4.1 |
| 1.58 | -10.7 |
| 1.78 | -12.1 |
| 1.98 | -11.3 |
| 2.18 | -9.8 |
| 2.48 | -7.4 |
| 2.78 | -5.4 |
| 3.28 | -3.2 |
| 3.78 | -2.0 |
| 4.78 | -0.8 |
| 5.78 | -0.4 |
| 7.78 | -0.1 |

N/C=C/N and NC=O, N···H

| distance (Å) | interaction energy (kcal/mol) |
| --- | --- |
| 1.66 | -5.2 |
| 1.86 | -9.2 |
| 2.06 | -10.2 |
| 2.26 | -9.6 |
| 2.46 | -8.5 |
| 2.76 | -6.6 |
| 3.06 | -5.0 |
| 3.56 | -3.0 |
| 4.06 | -1.8 |
| 5.06 | -0.7 |
| 6.06 | -0.3 |
| 8.06 | 0.0 |

CCl and CCl, Cl···Cl

| distance (Å) | interaction energy (kcal/mol) |
| --- | --- |
| 3.86 | -1.6 |
| 4.06 | -2.4 |
| 4.26 | -2.6 |
| 4.46 | -2.5 |
| 4.66 | -2.2 |
| 4.96 | -1.8 |
| 5.26 | -1.3 |
| 5.76 | -0.8 |
| 6.26 | -0.5 |
| 7.26 | -0.3 |
| 8.26 | -0.1 |
| 10.26 | -0.1 |

COCCSC and C1CO1, C···C

| distance (Å) | interaction energy (kcal/mol) |
| --- | --- |
| 3.13 | -2.0 |
| 3.33 | -4.1 |
| 3.53 | -4.5 |
| 3.73 | -4.3 |
| 3.93 | -3.7 |
| 4.23 | -2.8 |
| 4.53 | -2.1 |
| 5.03 | -1.3 |
| 5.53 | -0.8 |
| 6.53 | -0.4 |
| 7.53 | -0.2 |
| 9.53 | -0.1 |